**Enthalpies of homolysis (computed, gas phase, 298.15 K, ±0.02 eV)**

**CSNC(=O)O**

| bond | radicals formed | enthalpy of homolysis (eV) |
| --- | --- | --- |
| C-S | methyl radical, [CH3] + O=C(O)N[S] | 2.787 |
| N-S | C[S] + [NH]C(=O)O | 3.222 |
| C-N | CS[NH] + O=[C]O | 3.469 |
| N-H | CS[N]C(=O)O + hydrogen atom, [H] | 3.877 |
| C-H | [CH2]SNC(=O)O + hydrogen atom, [H] | 4.159 |
| C-O | CSN[C]=O + hydroxyl radical, [OH] | 4.675 |
| O-H | CSNC([O])=O + hydrogen atom, [H] | 4.721 |

**CC(=O)OC=CP**

| bond | radicals formed | enthalpy of homolysis (eV) |
| --- | --- | --- |
| C-O | acetyl radical, C[C]=O + [O]C=CP | 3.091 |
| P-H | CC(=O)OC=C[PH] + hydrogen atom, [H] | 3.287 |
| C-P | [CH]=COC(C)=O + [PH2] | 3.681 |
| C-C | methyl radical, [CH3] + O=[C]OC=CP | 4.115 |
| C-H | [CH2]C(=O)OC=CP + hydrogen atom, [H] | 4.260 |
| C-O | CC([O])=O + [CH]=CP | 4.303 |
| C-H | CC(=O)OC=[C]P + hydrogen atom, [H] | 4.585 |
| C-H | CC(=O)O[C]=CP + hydrogen atom, [H] | 4.843 |

**COCOc1cccc(C2CC2)c1**

| bond | radicals formed | enthalpy of homolysis (eV) |
| --- | --- | --- |
| C-O | [CH2]OC + [O]c1cccc(C2CC2)c1 | 2.992 |
| C-O | methyl radical, [CH3] + [O]COc1cccc(C2CC2)c1 | 3.639 |
| C-O | methoxy radical, C[O] + [CH2]Oc1cccc(C2CC2)c1 | 3.866 |
| C-H | CO[CH]Oc1cccc(C2CC2)c1 + hydrogen atom, [H] | 4.223 |
| C-H | [CH2]OCOc1cccc(C2CC2)c1 + hydrogen atom, [H] | 4.228 |
| C-H | COCOc1cccc([C]2CC2)c1 + hydrogen atom, [H] | 4.232 |
| C-O | COC[O] + [c]1cccc(C2CC2)c1 | 4.352 |
| C-H | COCOc1cccc(C2[CH]C2)c1 + hydrogen atom, [H] | 4.689 |
| C-H | COCOc1c[c]cc(C2CC2)c1 + hydrogen atom, [H] | 4.870 |
| C-H | COCOc1[c]c(C2CC2)ccc1 + hydrogen atom, [H] | 4.873 |
| C-C | COCOc1c[c]ccc1 + [CH]1CC1 | 4.873 |
| C-H | COCOc1[c]ccc(C2CC2)c1 + hydrogen atom, [H] | 4.926 |
| C-H | COCOc1cc[c]c(C2CC2)c1 + hydrogen atom, [H] | 4.927 |

**CS(=O)C1=CCCC1[N+](=O)[O-]**

| bond | radicals formed | enthalpy of homolysis (eV) |
| --- | --- | --- |
| C-N | CS(=O)C1=CCC[CH]1 + O=[N+][O-] | 2.106 |
| C-S | methyl radical, [CH3] + O=[S]C1=CCCC1[N+](=O)[O-] | 2.271 |
| C-S | C[S]=O + O=[N+]([O-])C1[C]=CCC1 | 2.989 |
| C-H | CS(=O)C1=CCC[C]1[N+](=O)[O-] + hydrogen atom, [H] | 3.615 |
| C-H | CS(=O)C1=C[CH]CC1[N+](=O)[O-] + hydrogen atom, [H] | 3.711 |
| C-H | CS(=O)C1=CC[CH]C1[N+](=O)[O-] + hydrogen atom, [H] | 4.301 |
| C-H | [CH2]S(=O)C1=CCCC1[N+](=O)[O-] + hydrogen atom, [H] | 4.445 |
| C-H | CS(=O)C1=[C]CCC1[N+](=O)[O-] + hydrogen atom, [H] | 5.041 |